Calculated reaction enthalpies from bond strengths (gas phase, 298.15 K, bond dissociation enthalpies in kcal/mol, machine-learned potential, ±0.5 kcal/mol)

CC(=O)SCC=O + C (methane) → CC(C)=O (acetone) + O=CCS: ΔH 8.4 kcal/mol
  broken: C-S in CC(=O)SCC=O 75.5, C-H in C (methane) 104.7
  formed: C-C in CC(C)=O (acetone) 84.2, S-H in O=CCS 87.6